Computed conformers (gas phase, atoms numbered as in the SMILES, hydrogens last, ±0.1 kcal/mol):

CN(C)CC(=N)Br

| conformer | shape | relative energy (kcal/mol) |
| --- | --- | --- |
| 1 | C1-N2-C4-C5 -67°; N2-C4-C5-N6 127° | 0.00 |
| 2 | C1-N2-C4-C5 -81°; N2-C4-C5-N6 -13° | 0.66 |
| 3 | C1-N2-C4-C5 65°; N2-C4-C5-N6 -82° | 1.03 |
| 4 | C1-N2-C4-C5 -69°; N2-C4-C5-N6 -78° | 2.94 |
| 5 | C1-N2-C4-C5 69°; N2-C4-C5-N6 0° | 3.80 |

CN(C)CC(=N)C(N)=O

| conformer | shape | relative energy (kcal/mol) |
| --- | --- | --- |
| 1 | C1-N2-C4-C5 -81°; N2-C4-C5-N6 -13°; C4-C5-C7-N8 -179°; C5-C7-N8-H19 -178°; hydrogen bond N6-H···N2 2.26 Å | 0.00 |
| 2 | C1-N2-C4-C5 -66°; N2-C4-C5-N6 129°; C4-C5-C7-N8 11°; C5-C7-N8-H19 16°; hydrogen bond N6-H···O9 2.21 Å; hydrogen bond N8-H···N2 2.00 Å | 0.55 |
| 3 | C1-N2-C4-C5 -76°; N2-C4-C5-N6 103°; C4-C5-C7-N8 163°; C5-C7-N8-H19 10° | 3.57 |
| 4 | C1-N2-C4-C5 65°; N2-C4-C5-N6 87°; C4-C5-C7-N8 171°; C5-C7-N8-H19 6° | 3.78 |
| 5 | C1-N2-C4-C5 69°; N2-C4-C5-N6 0°; C4-C5-C7-N8 -180°; C5-C7-N8-H19 -1° | 4.88 |

CN(C)CC(=N)c1cccs1

| conformer | shape | relative energy (kcal/mol) |
| --- | --- | --- |
| 1 | C1-N2-C4-C5 159°; N2-C4-C5-N6 -15°; C4-C5-C7-C8 0°; hydrogen bond N6-H···N2 2.25 Å | 0.00 |
| 2 | C1-N2-C4-C5 78°; N2-C4-C5-N6 16°; C4-C5-C7-C8 -175°; hydrogen bond N6-H···N2 2.24 Å | 1.12 |
| 3 | C1-N2-C4-C5 62°; N2-C4-C5-N6 -123°; C4-C5-C7-C8 -2° | 1.38 |
| 4 | C1-N2-C4-C5 170°; N2-C4-C5-N6 131°; C4-C5-C7-C8 -167° | 2.14 |
| 5 | C1-N2-C4-C5 63°; N2-C4-C5-N6 -122°; C4-C5-C7-C8 -6° | 2.17 |

COC(=N)CC(F)(F)F

| conformer | shape | relative energy (kcal/mol) |
| --- | --- | --- |
| 1 | C1-O2-C3-N4 2°; O2-C3-C5-C6 104°; C3-C5-C6-F7 -56° | 0.00 |
| 2 | C1-O2-C3-N4 -2°; O2-C3-C5-C6 -78°; C3-C5-C6-F7 -178° | 2.11 |
| 3 | C1-O2-C3-N4 -161°; O2-C3-C5-C6 83°; C3-C5-C6-F7 -59° | 6.61 |
| 4 | C1-O2-C3-N4 174°; O2-C3-C5-C6 179°; C3-C5-C6-F7 -180° | 7.70 |

COC(=N)CCC(C)=O

| conformer | shape | relative energy (kcal/mol) |
| --- | --- | --- |
| 1 | C1-O2-C3-N4 1°; O2-C3-C5-C6 85°; C3-C5-C6-C7 75°; C5-C6-C7-C8 -167° | 0.00 |
| 2 | C1-O2-C3-N4 0°; O2-C3-C5-C6 63°; C3-C5-C6-C7 -179°; C5-C6-C7-C8 180° | 0.28 |
| 3 | C1-O2-C3-N4 -1°; O2-C3-C5-C6 61°; C3-C5-C6-C7 179°; C5-C6-C7-C8 174° | 0.31 |

COC(=N)COc1ccccc1

| conformer | shape | relative energy (kcal/mol) |
| --- | --- | --- |
| 1 | C1-O2-C3-N4 0°; O2-C3-C5-O6 -180°; C3-C5-O6-C7 -180°; C5-O6-C7-C8 0° | 0.00 |
| 2 | C1-O2-C3-N4 2°; O2-C3-C5-O6 -173°; C3-C5-O6-C7 82°; C5-O6-C7-C8 170° | 0.07 |
| 3 | C1-O2-C3-N4 3°; O2-C3-C5-O6 31°; C3-C5-O6-C7 68°; C5-O6-C7-C8 -180° | 3.03 |